Computed tautomers (isolated molecules, 298.15 K, ±0.4 kcal/mol):

tautomer A: tautomer B; ΔH (A to B) (kcal/mol); ΔG (A to B) (kcal/mol); B at equilibrium (%)
- S=CCCC1CC1: SC=CCC1CC1; -1.2; -1.4; 92
- [N-]=[NH+]C=CC=CC(N)=O: [N-]=[N+]=CC=CCC(N)=O; -29.3; -28.6; >99
- [N-]=[N+]=CC=CCC(=N)O: [N-]=[N+]=CC=CCC(N)=O; -11.0; -11.4; >99
- [N-]=[NH+]C=CC=CC(=N)O: [N-]=[N+]=CC=CCC(N)=O; -42.4; -42.8; >99
- [N-]=[N+]=CC=CC=C(N)O: [N-]=[N+]=CC=CCC(N)=O; -18.4; -18.2; >99
- C#CC(C=O)CC=O: C#CC(C=O)C=CO; 9.0; 9.4; <1
- C#CC(=CO)CC=O: C#CC(C=O)C=CO; 6.5; 6.0; <1
- C#CC(C=CO)=CO: C#CC(C=O)C=CO; 3.4; 2.9; <1
- C#CC=CC=CO: C#CC=CCC=O; -2.6; -3.0; >99
- C#CCC(C=C)=CO: C#CCC(C=C)C=O; -3.7; -4.5; >99
- C=CC(Br)=CO: C=CC(Br)C=O; -0.4; -1.3; 90